Computed reaction energies (isolated molecules, 298.15 K, from a machine-learned potential, ±0.6 kcal/mol):

reaction                                                                       reaction enthalpy (kcal/mol)  ΔG (kcal/mol)
N#CC1CC(Cl)CO1 -> N#CC1CC=CO1 + hydrogen chloride, Cl                          11.9                          1.0
N#CC1CC(Cl)CO1 + water, O -> N#CC1CC(O)CO1 + hydrogen chloride, Cl             3.6                           4.3
N#CC1CC(Cl)CO1 + water, O -> NC(=O)C1CC(Cl)CO1                                 -23.5                         -11.7
N#CC1CC(Cl)CO1 + chlorine, ClCl -> N#CC1CC(Cl)C(Cl)O1 + hydrogen chloride, Cl  -32.5                         -31.6